Calculated positions (bohr) and forces (hartree/bohr, ±0.00018), distorted molecules. Atoms in the order of the SMILES, hydrogens last

COCO/C=C/c1ccc(C#N)cc1

Energy above the relaxed shape: 0.0198 hartree

C1: at (7.451, -0.045, 3.086); force (0.0001, -0.0002, -0.0002)
O2: at (5.096, -1.116, 3.793); force (-0.0004, -0.0002, -0.0002)
C3: at (4.615, -3.389, 2.588); force (-0.0002, -0.0002, 0.0003)
O4: at (4.311, -3.157, -0.059); force (0.0000, 0.0009, -0.0013)
C5: at (2.151, -2.052, -0.885); force (0.0111, -0.0061, 0.0027)
C6: at (0.420, -0.831, 0.499); force (0.0323, -0.0242, 0.0006)
C7: at (-1.766, 0.042, -0.714); force (-0.0658, 0.1029, 0.0692)
C8: at (-2.946, -0.624, -2.856); force (0.0080, -0.0345, -0.0354)
C9: at (-5.105, 0.473, -3.842); force (-0.0107, 0.0133, 0.0048)
C10: at (-6.283, 2.454, -2.554); force (-0.0006, -0.0086, -0.0122)
C11: at (-8.527, 3.587, -3.564); force (0.0022, -0.0015, 0.0005)
N12: at (-10.337, 4.507, -4.381); force (-0.0017, 0.0009, -0.0006)
C13: at (-5.282, 3.310, -0.270); force (0.0160, -0.0052, 0.0106)
C14: at (-3.110, 2.206, 0.690); force (0.0152, -0.0354, -0.0303)
H15: at (8.979, -1.405, 3.371); force (-0.0001, 0.0002, 0.0000)
H16: at (7.432, 0.551, 1.115); force (0.0001, -0.0001, 0.0000)
H17: at (7.748, 1.582, 4.296); force (-0.0001, 0.0002, 0.0001)
H18: at (6.194, -4.698, 2.803); force (0.0000, 0.0000, 0.0000)
H19: at (2.890, -4.150, 3.417); force (0.0002, 0.0001, -0.0001)
H20: at (1.981, -2.259, -2.911); force (-0.0002, 0.0000, 0.0003)
H21: at (0.754, -0.487, 2.485); force (-0.0038, 0.0021, -0.0018)
H22: at (-2.099, -2.202, -3.839); force (-0.0043, -0.0024, -0.0074)
H23: at (-5.907, -0.209, -5.590); force (0.0007, -0.0005, 0.0001)
H24: at (-6.204, 4.831, 0.732); force (0.0002, 0.0002, 0.0006)
H25: at (-2.335, 2.881, 2.457); force (0.0016, -0.0017, -0.0003)

Bond to hydrogen, length, relaxed length, force on H away from its neighbour:
C1–H15 2.065 2.065 -0.0002
C1–H16 2.059 2.059 0.0000
C1–H17 2.049 2.049 0.0002
C3–H18 2.062 2.062 0.0000
C3–H19 2.060 2.060 -0.0002
C5–H20 2.044 2.044 -0.0003
C6–H21 2.043 2.043 -0.0020
C8–H22 2.043 2.043 0.0036
C9–H23 2.041 2.041 -0.0002
C13–H24 2.041 2.041 0.0004
C14–H25 2.044 2.044 -0.0002

C=CCCOC(=O)OCC(C)=O

Energy above the relaxed shape: 0.0505 hartree

C1: at (-7.940, -2.249, -3.280); force (0.0010, 0.0000, 0.0000)
C2: at (-5.431, -2.046, -3.343); force (-0.0008, -0.0005, 0.0003)
C3: at (-3.840, -1.298, -1.127); force (0.0001, 0.0012, 0.0006)
C4: at (-2.163, -3.474, -0.302); force (-0.0039, -0.0031, -0.0057)
O5: at (-0.570, -2.731, 1.774); force (0.0208, 0.0128, -0.0152)
C6: at (1.479, -1.451, 1.109); force (0.0360, 0.0236, -0.1115)
O7: at (2.322, -0.916, -1.430); force (-0.0509, -0.0332, 0.1567)
O8: at (2.692, -0.768, 3.223); force (-0.0071, -0.0042, -0.0268)
C9: at (4.766, 0.850, 2.771); force (0.0069, 0.0039, -0.0003)
C10: at (3.926, 3.476, 1.960); force (-0.0015, 0.0007, -0.0008)
C11: at (6.034, 5.261, 1.293); force (0.0002, -0.0010, 0.0008)
O12: at (1.721, 4.043, 1.872); force (0.0006, -0.0004, 0.0008)
H13: at (-8.989, -1.847, -1.571); force (-0.0002, 0.0000, 0.0001)
H14: at (-9.005, -2.800, -4.932); force (0.0000, 0.0000, 0.0000)
H15: at (-4.438, -2.454, -5.088); force (0.0004, 0.0000, -0.0001)
H16: at (-2.630, 0.295, -1.630); force (0.0005, -0.0004, 0.0000)
H17: at (-5.033, -0.721, 0.449); force (-0.0004, -0.0001, 0.0001)
H18: at (-3.279, -5.032, 0.433); force (0.0000, 0.0002, 0.0007)
H19: at (-0.985, -4.137, -1.853); force (0.0006, 0.0011, 0.0010)
H20: at (6.027, 0.062, 1.344); force (-0.0015, -0.0002, 0.0000)
H21: at (5.778, 0.987, 4.559); force (-0.0007, -0.0003, 0.0001)
H22: at (7.470, 5.281, 2.770); force (-0.0001, 0.0000, -0.0002)
H23: at (5.282, 7.148, 1.015); force (-0.0003, 0.0001, 0.0000)
H24: at (6.937, 4.615, -0.441); force (0.0000, -0.0001, -0.0005)

Bond to hydrogen, length, relaxed length, force on H away from its neighbour:
C1–H13 2.045 2.045 0.0002
C1–H14 2.041 2.041 0.0000
C2–H15 2.049 2.049 0.0003
C3–H16 2.063 2.063 0.0000
C3–H17 2.059 2.059 0.0003
C4–H18 2.053 2.053 0.0001
C4–H19 2.057 2.057 -0.0008
C9–H20 2.061 2.061 -0.0008
C9–H21 2.059 2.059 -0.0003
C11–H22 2.060 2.060 -0.0002
C11–H23 2.050 2.050 0.0002
C11–H24 2.059 2.059 0.0005